# Computed reaction enthalpies from bond strengths (gas phase, 298.15 K, bond dissociation enthalpies in kcal/mol, ±0.5 kcal/mol)

COCNC(=O)CF + C (methane) -> CC (ethane) + O=C(CF)NCO; broken C-O in COCNC(=O)CF 84.7, C-H in C (methane) 104.7; formed C-C in CC (ethane) 90.0, O-H in O=C(CF)NCO 107.5; ΔH 189.4 - 197.5 = -8.1 kcal/mol